Calculated conformers (gas phase, atoms numbered as in the SMILES, hydrogens last, ±0.4 kJ/mol)

**O/N=C/c1cccc(C[C@@H]2CCCCNCC2)c1**

| conformer | shape | relative energy (kJ/mol) |
| --- | --- | --- |
| 1 | H19-O1-N2-C3 180°; N2-C3-C4-C5 1°; C7-C8-C9-C10 107°; C8-C9-C10-C11 -61° | 0.00 |
| 2 | H19-O1-N2-C3 180°; N2-C3-C4-C5 -2°; C7-C8-C9-C10 107°; C8-C9-C10-C11 -60° | 0.05 |
| 3 | H19-O1-N2-C3 179°; N2-C3-C4-C5 178°; C7-C8-C9-C10 101°; C8-C9-C10-C11 -60° | 4.55 |
| 4 | H19-O1-N2-C3 -180°; N2-C3-C4-C5 1°; C7-C8-C9-C10 108°; C8-C9-C10-C11 -62° | 4.65 |
| 5 | H19-O1-N2-C3 -180°; N2-C3-C4-C5 1°; C7-C8-C9-C10 102°; C8-C9-C10-C11 -61° | 4.75 |

**O/N=C\c1cccc(C[C@@H]2CCCCNCC2)c1**

| conformer | shape | relative energy (kJ/mol) |
| --- | --- | --- |
| 1 | H19-O1-N2-C3 180°; N2-C3-C4-C5 -179°; C7-C8-C9-C10 -106°; C8-C9-C10-C11 -172° | 0.00 |
| 2 | H19-O1-N2-C3 178°; N2-C3-C4-C5 -169°; C7-C8-C9-C10 88°; C8-C9-C10-C11 61° | 1.89 |
| 3 | H19-O1-N2-C3 -180°; N2-C3-C4-C5 -179°; C7-C8-C9-C10 72°; C8-C9-C10-C11 -170° | 6.27 |
| 4 | H19-O1-N2-C3 -179°; N2-C3-C4-C5 -4°; C7-C8-C9-C10 114°; C8-C9-C10-C11 -60° | 6.31 |
| 5 | H19-O1-N2-C3 179°; N2-C3-C4-C5 -176°; C7-C8-C9-C10 75°; C8-C9-C10-C11 -170° | 6.33 |

**O/N=C/c1cccc(C/C=C/c2cnns2)c1**

| conformer | shape | relative energy (kJ/mol) |
| --- | --- | --- |
| 1 | H18-O1-N2-C3 -180°; N2-C3-C4-C5 -179°; C7-C8-C9-C10 60°; C8-C9-C10-C11 -121°; C10-C11-C12-C13 178° | 0.00 |
| 2 | H18-O1-N2-C3 -180°; N2-C3-C4-C5 179°; C7-C8-C9-C10 -78°; C8-C9-C10-C11 122°; C10-C11-C12-C13 -179° | 0.43 |
| 3 | H18-O1-N2-C3 -180°; N2-C3-C4-C5 179°; C7-C8-C9-C10 95°; C8-C9-C10-C11 118°; C10-C11-C12-C13 178° | 1.03 |
| 4 | H18-O1-N2-C3 180°; N2-C3-C4-C5 1°; C7-C8-C9-C10 101°; C8-C9-C10-C11 121°; C10-C11-C12-C13 -179° | 1.17 |
| 5 | H18-O1-N2-C3 180°; N2-C3-C4-C5 -1°; C7-C8-C9-C10 -82°; C8-C9-C10-C11 120°; C10-C11-C12-C13 -177° | 1.61 |

**O/N=C/c1cccc(C/C=C\c2cnns2)c1**

| conformer | shape | relative energy (kJ/mol) |
| --- | --- | --- |
| 1 | H18-O1-N2-C3 179°; N2-C3-C4-C5 178°; C7-C8-C9-C10 152°; C8-C9-C10-C11 103°; C10-C11-C12-C13 -35° | 0.00 |
| 2 | H18-O1-N2-C3 179°; N2-C3-C4-C5 179°; C7-C8-C9-C10 74°; C8-C9-C10-C11 -131°; C10-C11-C12-C13 -39° | 2.13 |
| 3 | H18-O1-N2-C3 -180°; N2-C3-C4-C5 -2°; C7-C8-C9-C10 107°; C8-C9-C10-C11 132°; C10-C11-C12-C13 38° | 2.77 |
| 4 | H18-O1-N2-C3 180°; N2-C3-C4-C5 -179°; C7-C8-C9-C10 109°; C8-C9-C10-C11 125°; C10-C11-C12-C13 43° | 2.89 |
| 5 | H18-O1-N2-C3 180°; N2-C3-C4-C5 179°; C7-C8-C9-C10 100°; C8-C9-C10-C11 134°; C10-C11-C12-C13 36° | 2.93 |